Computed conformers (isolated molecules, atoms numbered as in the SMILES, hydrogens last, ±0.004 eV)

FC(F)(F)[C@@]12CCC[C@H](O[C@@H]3OCN[C@@H]4NCCC[C@@H]43)[C@@H]1CCO2

conformer: shape | ΔE (eV)
- 1: F1-C2-C5-C6 -65°; C8-C9-O10-C11 99°; C9-O10-C11-O12 -68°; C2 on C5 axial; O24 on C5 equatorial; O10 on C9 equatorial; C22 on C21 axial; O10 on C11 equatorial; N16 on C15 equatorial; C19 on C20 axial; N14 on C15 axial; C11 on C20 equatorial | 0.000
- 2: F1-C2-C5-C6 175°; C8-C9-O10-C11 161°; C9-O10-C11-O12 -64°; C2 on C5 axial; O24 on C5 equatorial; O10 on C9 equatorial; C22 on C21 axial; O10 on C11 equatorial; N16 on C15 equatorial; C19 on C20 axial; N14 on C15 axial; C11 on C20 equatorial | 0.007
- 3: F1-C2-C5-C6 -65°; C8-C9-O10-C11 136°; C9-O10-C11-O12 -70°; C2 on C5 axial; O24 on C5 equatorial; O10 on C9 equatorial; C22 on C21 axial; O10 on C11 equatorial; N16 on C15 equatorial; C19 on C20 axial; N14 on C15 axial; C11 on C20 equatorial | 0.011
- 4: F1-C2-C5-C6 -66°; C8-C9-O10-C11 142°; C9-O10-C11-O12 39°; C2 on C5 axial; O24 on C5 equatorial; O10 on C9 equatorial; C22 on C21 axial; O10 on C11 equatorial; N16 on C15 equatorial; C19 on C20 axial; N14 on C15 axial; C11 on C20 equatorial | 0.151
- 5: F1-C2-C5-C6 176°; C8-C9-O10-C11 74°; C9-O10-C11-O12 -169°; C2 on C5 axial; O24 on C5 equatorial; O10 on C9 equatorial; C22 on C21 axial; O10 on C11 equatorial; N16 on C15 equatorial; C19 on C20 axial; N14 on C15 axial; C11 on C20 equatorial | 0.162

FC(F)(F)[C@@]12CCC[C@H](O[C@@H]3OCN[C@@H]4NCCC[C@H]43)[C@@H]1CCO2

- 1: F1-C2-C5-C6 -61°; C8-C9-O10-C11 104°; C9-O10-C11-O12 -67° | 0.000
- 2: F1-C2-C5-C6 -67°; C8-C9-O10-C11 149°; C9-O10-C11-O12 -75° | 0.020
- 3: F1-C2-C5-C6 -64°; C8-C9-O10-C11 73°; C9-O10-C11-O12 -81° | 0.047
- 4: F1-C2-C5-C6 56°; C8-C9-O10-C11 125°; C9-O10-C11-O12 -63° | 0.050
- 5: F1-C2-C5-C6 -67°; C8-C9-O10-C11 109°; C9-O10-C11-O12 -67° | 0.122

FC(F)(F)[C@@]12CCC[C@@H]1CCCN2CNc1nnns1

- 1: F1-C2-C5-C6 63°; C12-N13-C14-N15 -67°; N13-C14-N15-C16 -58°; C14-N15-C16-N17 -158°; C2 on C5 axial; C6 on C5 equatorial; C8 on C9 axial; C14 on N13 equatorial | 0.000
- 2: F1-C2-C5-C6 62°; C12-N13-C14-N15 -77°; N13-C14-N15-C16 109°; C14-N15-C16-N17 13°; C2 on C5 axial; C6 on C5 equatorial; C8 on C9 axial; C14 on N13 equatorial | 0.125
- 3: F1-C2-C5-C6 62°; C12-N13-C14-N15 -109°; N13-C14-N15-C16 -129°; C14-N15-C16-N17 164°; C2 on C5 axial; C6 on C5 equatorial; C8 on C9 axial; C14 on N13 equatorial | 0.166
- 4: F1-C2-C5-C6 173°; C12-N13-C14-N15 -69°; N13-C14-N15-C16 106°; C14-N15-C16-N17 -166° | 0.271
- 5: F1-C2-C5-C6 177°; C12-N13-C14-N15 -73°; N13-C14-N15-C16 105°; C14-N15-C16-N17 11° | 0.300

FC(F)(F)[C@@]12CCC[C@H]1CCCN2CNc1nnns1

- 1: F1-C2-C5-C6 60°; C12-N13-C14-N15 54°; N13-C14-N15-C16 -96°; C14-N15-C16-N17 -8°; C2 on C5 axial; C6 on C5 equatorial; C8 on C9 equatorial; C14 on N13 equatorial | 0.000
- 2: F1-C2-C5-C6 -45°; C12-N13-C14-N15 -75°; N13-C14-N15-C16 -70°; C14-N15-C16-N17 -14°; C2 on C5 axial; C6 on C5 equatorial; C8 on C9 equatorial; C14 on N13 equatorial | 0.014
- 3: F1-C2-C5-C6 72°; C12-N13-C14-N15 -74°; N13-C14-N15-C16 105°; C14-N15-C16-N17 -164°; C2 on C5 axial; C6 on C5 equatorial; C8 on C9 equatorial; C14 on N13 equatorial | 0.021
- 4: F1-C2-C5-C6 -44°; C12-N13-C14-N15 -76°; N13-C14-N15-C16 166°; C14-N15-C16-N17 167°; C2 on C5 axial; C6 on C5 equatorial; C8 on C9 equatorial; C14 on N13 equatorial | 0.031
- 5: F1-C2-C5-C6 -180°; C12-N13-C14-N15 -168°; N13-C14-N15-C16 63°; C14-N15-C16-N17 -175°; C2 on C5 axial; C6 on C5 equatorial; C8 on C9 equatorial; C14 on N13 equatorial | 0.045

FC(F)(F)[C@@]12CCC[C@@H]1CCNC2

- 1: F1-C2-C5-C6 -169°; C2 on C5 equatorial; C6 on C5 axial; C8 on C9 equatorial | 0.000
- 2: F1-C2-C5-C6 -60°; C2 on C5 axial; C6 on C5 equatorial; C8 on C9 axial | 0.007
- 3: F1-C2-C5-C6 63°; C2 on C5 axial; C6 on C5 equatorial; C8 on C9 axial | 0.068
- 4: F1-C2-C5-C6 71° | 0.192

FC(F)(F)[C@@]12CCC[C@H]1CCNC2

- 1: F1-C2-C5-C6 68°; C2 on C5 axial; C6 on C5 equatorial; C8 on C9 equatorial | 0.000
- 2: F1-C2-C5-C6 -40°; C2 on C5 axial; C6 on C5 equatorial; C8 on C9 equatorial | 0.055
- 3: F1-C2-C5-C6 66° | 0.216